Binding of pairs of molecules (calculated, gas phase, best geometry found, against the relaxed molecules far apart, ±0.4 kJ/mol)

pair: interaction energy (kJ/mol) | closest contact
- C=C[C@@H](Br)CO with CF (fluoromethane): -14 | H···F 1.94 Å
- C[P@@H]C(F)F with CNC (dimethylamine): -20 | H···H 2.58 Å
- NCCC(=O)Cl with N#Cc1ccccc1 (benzonitrile): -24 | H···N 2.44 Å